**Conformers (calculated, gas phase, atoms numbered as in the SMILES, hydrogens last, ±0.4 kJ/mol)**

O=C[C@@H]1S[C@@H](Cl)C[C@H]1NC(=O)c1ccc2c(c1)NC[C@H]2NO:

conformer  shape                                                                                                ΔE (kJ/mol)
1          O1-C2-C3-S4 114°; C7-C8-N9-C10 -170°; C8-N9-C10-O11 4°; N9-C10-C12-C13 25°; C19-C20-N21-O22 -57°     0.00
2          O1-C2-C3-S4 114°; C7-C8-N9-C10 -173°; C8-N9-C10-O11 4°; N9-C10-C12-C13 21°; C19-C20-N21-O22 69°      10.69
3          O1-C2-C3-S4 113°; C7-C8-N9-C10 -172°; C8-N9-C10-O11 6°; N9-C10-C12-C13 -157°; C19-C20-N21-O22 68°    12.55
4          O1-C2-C3-S4 -117°; C7-C8-N9-C10 -150°; C8-N9-C10-O11 3°; N9-C10-C12-C13 28°; C19-C20-N21-O22 -57°    15.72
5          O1-C2-C3-S4 -111°; C7-C8-N9-C10 -162°; C8-N9-C10-O11 5°; N9-C10-C12-C13 -156°; C19-C20-N21-O22 -54°  19.41

CN(/C=C/c1ccc(F)cc1)C[Si](C)(C)C:

conformer  shape                                                                          ΔE (kJ/mol)
1          C1-N2-C3-C4 -5°; C3-C4-C5-C6 -159°; C1-N2-C12-Si13 -67°; N2-C12-Si13-C14 -49°  0.00
2          C1-N2-C3-C4 -4°; C3-C4-C5-C6 15°; C1-N2-C12-Si13 -76°; N2-C12-Si13-C14 -59°    0.14
3          C1-N2-C3-C4 157°; C3-C4-C5-C6 -18°; C1-N2-C12-Si13 116°; N2-C12-Si13-C14 -62°  0.21
4          C1-N2-C3-C4 6°; C3-C4-C5-C6 -22°; C1-N2-C12-Si13 -107°; N2-C12-Si13-C14 -61°   2.95

CN(/C=C\c1ccc(F)cc1)C[Si](C)(C)C:

conformer  shape                                                                           ΔE (kJ/mol)
1          C1-N2-C3-C4 64°; C3-C4-C5-C6 18°; C1-N2-C12-Si13 -159°; N2-C12-Si13-C14 171°    0.00
2          C1-N2-C3-C4 175°; C3-C4-C5-C6 154°; C1-N2-C12-Si13 -68°; N2-C12-Si13-C14 -151°  1.45
3          C1-N2-C3-C4 -179°; C3-C4-C5-C6 144°; C1-N2-C12-Si13 76°; N2-C12-Si13-C14 -68°   4.97
4          C1-N2-C3-C4 180°; C3-C4-C5-C6 148°; C1-N2-C12-Si13 68°; N2-C12-Si13-C14 165°    5.08
5          C1-N2-C3-C4 24°; C3-C4-C5-C6 40°; C1-N2-C12-Si13 84°; N2-C12-Si13-C14 -177°     7.88

C[S@@](=O)c1nccc(OC(F)(F)F)n1:

conformer  shape                                                      ΔE (kJ/mol)
1          C1-S2-C4-N5 -120°; C7-C8-O9-C10 177°; C8-O9-C10-F11 -179°  0.00
2          C1-S2-C4-N5 67°; C7-C8-O9-C10 179°; C8-O9-C10-F11 63°      0.11
3          C1-S2-C4-N5 -117°; C7-C8-O9-C10 3°; C8-O9-C10-F11 59°      7.15
4          C1-S2-C4-N5 63°; C7-C8-O9-C10 0°; C8-O9-C10-F11 60°        7.32

C#CCCOC(=O)Cc1cccs1:

conformer  shape                                                                                  ΔE (kJ/mol)
1          C2-C3-C4-O5 175°; C3-C4-O5-C6 80°; C4-O5-C6-O7 5°; O5-C6-C8-C9 82°; C6-C8-C9-C10 102°  0.00
2          C2-C3-C4-O5 175°; C3-C4-O5-C6 79°; C4-O5-C6-O7 4°; O5-C6-C8-C9 79°; C6-C8-C9-C10 106°  0.03
3          C2-C3-C4-O5 63°; C3-C4-O5-C6 81°; C4-O5-C6-O7 5°; O5-C6-C8-C9 88°; C6-C8-C9-C10 -75°   1.71
4          C2-C3-C4-O5 59°; C3-C4-O5-C6 76°; C4-O5-C6-O7 6°; O5-C6-C8-C9 77°; C6-C8-C9-C10 78°    1.72
5          C2-C3-C4-O5 63°; C3-C4-O5-C6 80°; C4-O5-C6-O7 4°; O5-C6-C8-C9 83°; C6-C8-C9-C10 91°    2.04

FC(F)[C@@H]1CNC[C@@H]1C#Cc1ncccn1:

conformer  shape              ΔE (kJ/mol)
1          F1-C2-C4-C5 -179°  0.00
2          F1-C2-C4-C5 -62°   3.72
3          F1-C2-C4-C5 -176°  5.46
4          F1-C2-C4-C5 -169°  15.49
5          F1-C2-C4-C5 -173°  17.67